# Torsional energies of C=CC1=CCC1 (computed, gas phase, the rest relaxed at each angle, atoms numbered as in the SMILES, hydrogens last, ±0.004 eV)

C1-C2-C3-C4 angle (degrees): energy (eV)
0: 0.120
30: 0.123
60: 0.173
90: 0.248
120: 0.211
150: 0.063
180: 0.000
210: 0.063
240: 0.211
270: 0.248
300: 0.173
330: 0.123